## Computed conformers (gas phase, atoms numbered as in the SMILES, hydrogens last, from a machine-learned potential, ±0.1 kcal/mol)

### Cc1ccc(-c2cc(-c3ccco3)[nH]n2)cc1

conformer: shape | relative energy (kcal/mol)
- 1: C4-C5-C6-C7 12°; C7-C8-C9-C10 -1° | 0.00
- 2: C4-C5-C6-C7 179°; C7-C8-C9-C10 179° | 1.14

### CSCC(=O)CCl

- 1: C1-S2-C3-C4 69°; S2-C3-C4-O5 -96°; C3-C4-C6-Cl7 65° | 0.00
- 2: C1-S2-C3-C4 68°; S2-C3-C4-O5 -96°; C3-C4-C6-Cl7 -170° | 1.10
- 3: C1-S2-C3-C4 -60°; S2-C3-C4-O5 111°; C3-C4-C6-Cl7 125° | 2.03
- 4: C1-S2-C3-C4 65°; S2-C3-C4-O5 0°; C3-C4-C6-Cl7 -40° | 2.69

14
CSCC(=O)CCl conformer 1, 0.00 kcal/mol
C 0.760 1.808 1.179
S -0.589 1.596 0.004
C 0.136 0.321 -1.058
C 0.205 -0.954 -0.262
O 1.210 -1.291 0.323
C -1.068 -1.768 -0.141
Cl -1.535 -2.386 -1.749
H 0.417 2.537 1.909
H 0.996 0.874 1.682
H 1.644 2.190 0.675
H -0.526 0.226 -1.916
H 1.132 0.618 -1.380
H -1.887 -1.154 0.222
H -0.895 -2.617 0.511

14
CSCC(=O)CCl conformer 2, 1.10 kcal/mol
C -0.826 1.560 1.419
S -0.604 1.580 -0.368
C 0.892 0.567 -0.494
C 0.555 -0.850 -0.094
O 0.746 -1.257 1.025
C -0.075 -1.680 -1.196
Cl -0.700 -3.225 -0.628
H 0.004 2.062 1.911
H -1.746 2.103 1.618
H -0.918 0.544 1.793
H 1.671 0.958 0.156
H 1.208 0.629 -1.535
H 0.679 -1.873 -1.958
H -0.887 -1.117 -1.649

14
CSCC(=O)CCl conformer 3, 2.03 kcal/mol
C -0.906 0.106 -1.881
S -1.145 1.199 -0.468
C 0.533 1.190 0.205
C 0.911 -0.224 0.569
O 1.748 -0.838 -0.046
C 0.147 -0.854 1.725
Cl -0.581 -2.394 1.228
H -1.858 0.081 -2.405
H -0.140 0.500 -2.545
H -0.646 -0.900 -1.564
H 1.248 1.585 -0.512
H 0.497 1.826 1.090
H -0.653 -0.211 2.074
H 0.846 -1.067 2.531

14
CSCC(=O)CCl conformer 4, 2.69 kcal/mol
C -2.281 -0.094 0.837
S -1.508 -1.465 -0.036
C -0.088 -0.629 -0.732
C 0.920 -0.106 0.270
O 0.811 -0.227 1.465
C 2.094 0.694 -0.275
Cl 2.753 0.050 -1.798
H -2.469 0.735 0.157
H -3.233 -0.463 1.209
H -1.666 0.227 1.672
H -0.395 0.204 -1.372
H 0.412 -1.341 -1.389
H 2.884 0.704 0.466
H 1.765 1.713 -0.474

### O=CCNC(=O)NCBr

- 1: O1-C2-C3-N4 2°; C2-C3-N4-C5 -158°; C3-N4-C5-O6 -9°; N4-C5-N7-C8 167°; C5-N7-C8-Br9 -83° | 0.00
- 2: O1-C2-C3-N4 -4°; C2-C3-N4-C5 166°; C3-N4-C5-O6 6°; N4-C5-N7-C8 7°; C5-N7-C8-Br9 72° | 0.64
- 3: O1-C2-C3-N4 5°; C2-C3-N4-C5 88°; C3-N4-C5-O6 9°; N4-C5-N7-C8 0°; C5-N7-C8-Br9 75° | 1.67
- 4: O1-C2-C3-N4 -172°; C2-C3-N4-C5 68°; C3-N4-C5-O6 -7°; N4-C5-N7-C8 0°; C5-N7-C8-Br9 -73° | 2.52

16
O=CCNC(=O)NCBr conformer 1, 0.00 kcal/mol
O -0.027 1.095 3.178
C -0.807 1.670 2.458
C -1.032 1.296 1.023
N -0.235 0.152 0.685
C 0.064 -0.083 -0.625
O -0.437 0.534 -1.543
N 1.009 -1.082 -0.820
C 1.185 -1.592 -2.123
Br -0.133 -2.992 -2.604
H -1.406 2.517 2.827
H -0.788 2.157 0.393
H -2.100 1.110 0.878
H 0.382 -0.169 1.415
H 1.145 -1.731 -0.064
H 2.145 -2.079 -2.230
H 1.035 -0.804 -2.848

16
O=CCNC(=O)NCBr conformer 2, 0.64 kcal/mol
O 1.251 0.415 -2.511
C 0.328 -0.348 -2.662
C -0.526 -0.843 -1.533
N -0.019 -0.345 -0.284
C -0.815 -0.453 0.817
O -1.879 -1.042 0.818
N -0.309 0.108 1.980
C 0.861 0.871 2.069
Br 0.719 2.705 1.282
H 0.054 -0.722 -3.662
H -0.539 -1.935 -1.553
H -1.559 -0.525 -1.714
H 0.633 0.421 -0.370
H -1.011 0.222 2.691
H 1.126 1.049 3.102
H 1.685 0.421 1.529

16
O=CCNC(=O)NCBr conformer 3, 1.67 kcal/mol
O -0.064 -1.108 -2.373
C -1.202 -1.120 -1.978
C -1.593 -0.793 -0.557
N -0.485 -0.344 0.247
C -0.229 1.010 0.224
O -0.959 1.835 -0.286
N 0.916 1.390 0.901
C 1.786 0.527 1.577
Br 2.969 -0.568 0.390
H -2.036 -1.401 -2.644
H -2.352 -0.012 -0.577
H -2.047 -1.685 -0.119
H 0.341 -0.922 0.171
H 1.226 2.319 0.674
H 2.478 1.085 2.194
H 1.250 -0.214 2.155

16
O=CCNC(=O)NCBr conformer 4, 2.52 kcal/mol
O 2.840 2.214 1.227
C 1.929 1.434 1.131
C 1.770 0.521 -0.068
N 0.507 -0.189 -0.031
C -0.618 0.576 -0.195
O -0.593 1.790 -0.233
N -1.811 -0.125 -0.259
C -1.939 -1.514 -0.176
Br -1.328 -2.510 -1.807
H 1.172 1.318 1.924
H 2.574 -0.212 -0.034
H 1.886 1.124 -0.969
H 0.494 -1.111 -0.436
H -2.576 0.418 -0.621
H -1.331 -1.933 0.616
H -2.976 -1.801 -0.069

### NCCc1ccc([N+](=O)[O-])cc1

- 1: H13-N1-C2-C3 174°; N1-C2-C3-C4 64°; C2-C3-C4-C5 80°; C6-C7-N8-O9 180° | 0.00
- 2: H13-N1-C2-C3 -61°; N1-C2-C3-C4 -63°; C2-C3-C4-C5 -77°; C6-C7-N8-O9 -180° | 0.53
- 3: H13-N1-C2-C3 -67°; N1-C2-C3-C4 -178°; C2-C3-C4-C5 88°; C6-C7-N8-O9 0° | 0.77
- 4: H13-N1-C2-C3 -75°; N1-C2-C3-C4 -69°; C2-C3-C4-C5 81°; C6-C7-N8-O9 1° | 1.10
- 5: H13-N1-C2-C3 -179°; N1-C2-C3-C4 75°; C2-C3-C4-C5 -26°; C6-C7-N8-O9 1° | 1.76

### N#C[C@@](N)(COC(F)(F)F)C(F)(F)F

- 1: C2-C3-N4-H15 -51°; C2-C3-C5-O6 -64°; C3-C5-O6-C7 179°; C5-O6-C7-F8 -61°; C2-C3-C11-F12 -174° | 0.00
- 2: C2-C3-N4-H15 -172°; C2-C3-C5-O6 63°; C3-C5-O6-C7 -177°; C5-O6-C7-F8 -179°; C2-C3-C11-F12 -174° | 2.13
- 3: C2-C3-N4-H15 46°; C2-C3-C5-O6 -173°; C3-C5-O6-C7 179°; C5-O6-C7-F8 61°; C2-C3-C11-F12 -69° | 2.46
- 4: C2-C3-N4-H15 -176°; C2-C3-C5-O6 -56°; C3-C5-O6-C7 -179°; C5-O6-C7-F8 60°; C2-C3-C11-F12 63° | 2.54
- 5: C2-C3-N4-H15 -47°; C2-C3-C5-O6 -81°; C3-C5-O6-C7 86°; C5-O6-C7-F8 -84°; C2-C3-C11-F12 -177° | 2.84

18
N#C[C@@](N)(COC(F)(F)F)C(F)(F)F conformer 1, 0.00 kcal/mol
N -1.861 -0.432 2.283
C -1.317 -0.528 1.268
C -0.668 -0.615 -0.062
N -1.450 -0.029 -1.126
C 0.699 0.062 -0.010
O 0.430 1.438 0.257
C 1.522 2.219 0.361
F 2.316 1.839 1.361
F 1.121 3.453 0.580
F 2.260 2.198 -0.751
C -0.461 -2.103 -0.389
F 0.236 -2.255 -1.507
F -1.634 -2.710 -0.543
F 0.200 -2.715 0.593
H -2.395 -0.388 -1.117
H -1.491 0.974 -1.002
H 1.182 -0.044 -0.978
H 1.311 -0.365 0.782

18
N#C[C@@](N)(COC(F)(F)F)C(F)(F)F conformer 2, 2.13 kcal/mol
N 2.234 2.056 0.262
C 1.517 1.175 0.472
C 0.602 0.059 0.763
N 0.299 0.055 2.181
C -0.732 0.273 0.050
O -0.509 0.276 -1.355
C -1.602 0.530 -2.096
F -1.259 0.481 -3.364
F -2.119 1.733 -1.835
F -2.574 -0.362 -1.878
C 1.288 -1.254 0.318
F 0.424 -2.267 0.443
F 2.331 -1.512 1.109
F 1.720 -1.225 -0.931
H -0.219 -0.781 2.423
H 1.147 0.070 2.731
H -1.135 1.228 0.382
H -1.412 -0.533 0.324

18
N#C[C@@](N)(COC(F)(F)F)C(F)(F)F conformer 3, 2.46 kcal/mol
N 0.829 3.279 0.386
C 0.712 2.137 0.507
C 0.476 0.688 0.619
N -0.116 0.396 1.907
C -0.386 0.302 -0.595
O -0.749 -1.065 -0.415
C -1.530 -1.576 -1.384
F -0.935 -1.550 -2.577
F -2.679 -0.906 -1.508
F -1.802 -2.826 -1.073
C 1.848 -0.020 0.575
F 2.391 0.082 -0.641
F 1.717 -1.310 0.861
F 2.690 0.515 1.446
H -0.870 1.038 2.109
H -0.484 -0.547 1.904
H 0.164 0.433 -1.525
H -1.277 0.929 -0.598

18
N#C[C@@](N)(COC(F)(F)F)C(F)(F)F conformer 4, 2.54 kcal/mol
N 0.447 -0.320 2.945
C 0.189 0.099 1.901
C -0.170 0.654 0.584
N 0.775 1.688 0.233
C -0.155 -0.453 -0.472
O 1.132 -1.049 -0.424
C 1.320 -2.042 -1.309
F 1.159 -1.628 -2.571
F 2.546 -2.494 -1.166
F 0.466 -3.053 -1.127
C -1.616 1.188 0.686
F -1.695 2.179 1.567
F -2.002 1.666 -0.503
F -2.478 0.241 1.044
H 0.508 2.132 -0.635
H 0.831 2.393 0.955
H -0.333 -0.008 -1.451
H -0.925 -1.192 -0.255

### CC(=O)O[C@@H]1N[C@@H]1C1CCC1

- 1: C1-C2-O4-C5 175°; C2-O4-C5-N6 -87°; N6-C7-C8-C9 -165° | 0.00
- 2: C1-C2-O4-C5 -178°; C2-O4-C5-N6 158°; N6-C7-C8-C9 -160° | 0.45
- 3: C1-C2-O4-C5 -179°; C2-O4-C5-N6 160°; N6-C7-C8-C9 90° | 1.48
- 4: C1-C2-O4-C5 179°; C2-O4-C5-N6 159°; N6-C7-C8-C9 89° | 1.80